Bonds broken and formed (calculated, isolated molecules, 298.15 K, bond dissociation enthalpies in kJ/mol, machine-learned potential, ±2 kJ/mol)

CSc1ccn[nH]1 + ClCl -> CSc1[nH]ncc1Cl + Cl; broken C-H in CSc1ccn[nH]1 504, Cl-Cl in ClCl 242; formed C-Cl in CSc1[nH]ncc1Cl 430, H-Cl in Cl 431; ΔH 746 - 861 = -115 kJ/mol